# Vibrations, computed (isolated molecules, harmonic)

## CC(C)(C)C/C=C\C(=O)CF, C9H15FO

Harmonic vibrations (cm^-1): 24, 44, 61, 70, 148, 192, 219, 232, 273, 284, 314, 343, 366, 382, 410, 435, 471, 510, 600, 653, 721, 803, 847, 915, 941, 952, 956, 963, 1015, 1022, 1032, 1061, 1089, 1095, 1186, 1217, 1240, 1269, 1273, 1282, 1328, 1347, 1388, 1402, 1404, 1430, 1460, 1482, 1483, 1485, 1492, 1494, 1511, 1514, 1524, 1664, 1741, 3023, 3023, 3025, 3031, 3072, 3097, 3100, 3102, 3104, 3108, 3118, 3127, 3132, 3146, 3205
Zero-point energy: 140.8 kcal/mol
Entropy at 298.15 K (vibrations below 60 cm^-1 counted as 60): 468.4 J/(mol K)
Rotational constants (GHz): 2.459, 0.494, 0.458

## CC(=O)[C@@H]1[C@@H](C=O)[C@](O)(C(=O)n2cncn2)C[C@@H](O)CC[C@H]1NO, C14H20N4O6

Harmonic vibrations (cm^-1): 24, 37, 41, 56, 64, 77, 91, 97, 120, 134, 144, 159, 174, 184, 205, 214, 229, 244, 261, 276, 287, 290, 312, 320, 337, 339, 389, 408, 429, 434, 458, 473, 493, 535, 583, 606, 627, 634, 639, 650, 679, 688, 774, 793, 817, 824, 839, 878, 899, 901, 910, 920, 934, 946, 958, 978, 999, 1019, 1035, 1044, 1057, 1070, 1078, 1092, 1101, 1111, 1125, 1139, 1151, 1171, 1189, 1200, 1210, 1229, 1238, 1266, 1284, 1289, 1292, 1298, 1311, 1334, 1339, 1356, 1360, 1368, 1384, 1393, 1397, 1404, 1408, 1420, 1422, 1427, 1435, 1439, 1476, 1481, 1493, 1498, 1500, 1516, 1562, 1751, 1760, 1773, 2973, 3010, 3035, 3038, 3049, 3055, 3066, 3085, 3092, 3104, 3110, 3110, 3134, 3166, 3273, 3287, 3481, 3709, 3835, 3840
Zero-point energy: 222.9 kcal/mol
Entropy at 298.15 K (vibrations below 60 cm^-1 counted as 60): 668.2 J/(mol K)
Rotational constants (GHz): 0.416, 0.178, 0.149

## CC(=O)[C@@H]1[C@@H](C=O)[C@](O)(C(=O)n2cncn2)C[C@H](O)CC[C@H]1NO, C14H20N4O6

Harmonic vibrations (cm^-1): 32, 39, 51, 54, 59, 74, 108, 118, 120, 153, 160, 167, 173, 188, 200, 208, 224, 245, 264, 270, 279, 289, 325, 331, 339, 345, 365, 394, 419, 426, 442, 474, 510, 530, 574, 597, 602, 628, 642, 643, 678, 699, 736, 762, 794, 827, 836, 880, 897, 904, 923, 926, 944, 962, 968, 977, 1008, 1014, 1028, 1032, 1051, 1064, 1087, 1094, 1103, 1118, 1129, 1135, 1164, 1176, 1189, 1203, 1221, 1237, 1242, 1266, 1272, 1289, 1298, 1309, 1318, 1321, 1335, 1352, 1361, 1365, 1390, 1395, 1410, 1414, 1416, 1417, 1422, 1429, 1448, 1468, 1471, 1481, 1486, 1496, 1500, 1507, 1559, 1768, 1778, 1786, 2996, 3014, 3035, 3041, 3046, 3051, 3061, 3070, 3073, 3095, 3098, 3100, 3104, 3163, 3276, 3290, 3461, 3612, 3831, 3834
Zero-point energy: 222.8 kcal/mol
Entropy at 298.15 K (vibrations below 60 cm^-1 counted as 60): 665.5 J/(mol K)
Rotational constants (GHz): 0.413, 0.173, 0.142